**Calculated conformers (gas phase, atoms numbered as in the SMILES, hydrogens last, from a machine-learned potential, ±0.4 kJ/mol)**

CC(C)c1conc1[C@@H](Sc1ccccc1)C(F)F

| conformer | shape | energy above the lowest (kJ/mol) |
| --- | --- | --- |
| 1 | C1-C2-C4-C5 24°; N7-C8-C9-S10 -74°; C8-C9-S10-C11 -44°; C9-S10-C11-C12 88°; C8-C9-C17-F18 65° | 0.0 |
| 2 | C1-C2-C4-C5 100°; N7-C8-C9-S10 -81°; C8-C9-S10-C11 -155°; C9-S10-C11-C12 -117°; C8-C9-C17-F18 63° | 2.6 |
| 3 | C1-C2-C4-C5 66°; N7-C8-C9-S10 127°; C8-C9-S10-C11 -85°; C9-S10-C11-C12 -166°; C8-C9-C17-F18 -65° | 6.3 |
| 4 | C1-C2-C4-C5 68°; N7-C8-C9-S10 128°; C8-C9-S10-C11 -50°; C9-S10-C11-C12 145°; C8-C9-C17-F18 60° | 6.6 |
| 5 | C1-C2-C4-C5 69°; N7-C8-C9-S10 124°; C8-C9-S10-C11 -168°; C9-S10-C11-C12 67°; C8-C9-C17-F18 -57° | 7.6 |

C#CCC[C@@H](F)C(=O)O

| conformer | shape | energy above the lowest (kJ/mol) |
| --- | --- | --- |
| 1 | C2-C3-C4-C5 62°; C3-C4-C5-F6 62°; C4-C5-C7-O8 60°; C5-C7-O9-H16 -1° | 0.0 |
| 2 | C2-C3-C4-C5 62°; C3-C4-C5-F6 60°; C4-C5-C7-O8 64°; C5-C7-O9-H16 179° | 0.4 |
| 3 | C2-C3-C4-C5 177°; C3-C4-C5-F6 -62°; C4-C5-C7-O8 62°; C5-C7-O9-H16 180° | 3.1 |
| 4 | C2-C3-C4-C5 178°; C3-C4-C5-F6 -62°; C4-C5-C7-O8 57°; C5-C7-O9-H16 0° | 3.2 |
| 5 | C2-C3-C4-C5 179°; C3-C4-C5-F6 60°; C4-C5-C7-O8 -108°; C5-C7-O9-H16 -178° | 3.5 |

16
C#CCC[C@@H](F)C(=O)O conformer 1, 0.0 kJ/mol
C -0.43 -2.87 1.10
C -0.67 -1.70 1.25
C -0.91 -0.27 1.40
C 0.14 0.57 0.68
C 0.16 0.32 -0.81
F -1.08 0.69 -1.35
C 1.26 1.11 -1.49
O 2.41 0.95 -1.21
O 0.86 1.98 -2.43
H -0.23 -3.91 0.98
H -1.90 -0.03 1.01
H -0.92 -0.01 2.46
H -0.05 1.63 0.86
H 1.14 0.35 1.06
H 0.30 -0.74 -1.02
H -0.10 1.93 -2.50

16
C#CCC[C@@H](F)C(=O)O conformer 2, 0.4 kJ/mol
C -2.36 1.61 1.35
C -1.87 1.27 0.31
C -1.22 0.84 -0.93
C 0.23 0.44 -0.72
C 0.35 -0.75 0.22
F -0.32 -1.83 -0.32
C 1.81 -1.08 0.46
O 2.56 -0.32 1.01
O 2.17 -2.28 -0.01
H -2.82 1.91 2.26
H -1.78 0.01 -1.36
H -1.27 1.66 -1.66
H 0.68 0.17 -1.68
H 0.80 1.26 -0.29
H -0.10 -0.52 1.18
H 3.11 -2.38 0.19

16
C#CCC[C@@H](F)C(=O)O conformer 3, 3.1 kJ/mol
C 1.00 -2.21 2.60
C 0.44 -1.45 1.84
C -0.20 -0.55 0.90
C 0.47 -0.59 -0.47
C -0.24 0.29 -1.49
F -1.53 -0.17 -1.67
C -0.24 1.74 -1.05
O 0.78 2.36 -0.91
O -1.46 2.24 -0.84
H 1.49 -2.87 3.27
H -0.17 0.47 1.30
H -1.26 -0.81 0.80
H 0.48 -1.61 -0.85
H 1.50 -0.25 -0.39
H 0.27 0.24 -2.45
H -1.33 3.16 -0.57

16
C#CCC[C@@H](F)C(=O)O conformer 4, 3.2 kJ/mol
C 0.50 0.21 -3.50
C 0.58 0.08 -2.30
C 0.63 -0.07 -0.85
C -0.78 -0.19 -0.26
C -0.76 -0.39 1.24
F -0.09 -1.58 1.55
C -0.07 0.76 1.96
O -0.45 1.89 1.84
O 0.97 0.44 2.73
H 0.44 0.32 -4.55
H 1.14 0.79 -0.42
H 1.21 -0.96 -0.60
H -1.31 -1.03 -0.71
H -1.34 0.72 -0.46
H -1.77 -0.47 1.64
H 1.10 -0.52 2.69

O=C(OCO)[C@@H](O)Br

| conformer | shape | energy above the lowest (kJ/mol) |
| --- | --- | --- |
| 1 | O1-C2-O3-C4 -5°; C2-O3-C4-O5 69°; O3-C4-O5-H11 -75°; O1-C2-C6-O7 -21°; C2-C6-O7-H13 29°; hydrogen bond O5-H···O1 2.26 Å; hydrogen bond O7-H···O1 2.17 Å | 0.0 |
| 2 | O1-C2-O3-C4 1°; C2-O3-C4-O5 68°; O3-C4-O5-H11 -75°; O1-C2-C6-O7 148°; C2-C6-O7-H13 45°; hydrogen bond O5-H···O1 2.27 Å | 8.5 |
| 3 | O1-C2-O3-C4 -5°; C2-O3-C4-O5 -179°; O3-C4-O5-H11 71°; O1-C2-C6-O7 -20°; C2-C6-O7-H13 27°; hydrogen bond O7-H···O1 2.14 Å | 12.0 |
| 4 | O1-C2-O3-C4 -3°; C2-O3-C4-O5 -176°; O3-C4-O5-H11 -72°; O1-C2-C6-O7 -22°; C2-C6-O7-H13 30°; hydrogen bond O7-H···O1 2.16 Å | 14.1 |
| 5 | O1-C2-O3-C4 3°; C2-O3-C4-O5 180°; O3-C4-O5-H11 -74°; O1-C2-C6-O7 144°; C2-C6-O7-H13 42° | 20.6 |

13
O=C(OCO)[C@@H](O)Br conformer 1, 0.0 kJ/mol
O 0.64 -1.15 0.00
C -0.12 -0.24 -0.26
O -0.18 0.92 0.37
C 0.68 1.00 1.54
O 2.02 1.02 1.20
C -1.10 -0.34 -1.41
O -0.72 -1.30 -2.30
Br -2.83 -0.77 -0.52
H 0.43 1.94 1.99
H 0.43 0.15 2.18
H 2.26 0.13 0.94
H -1.28 0.60 -1.90
H -0.23 -1.97 -1.81

13
O=C(OCO)[C@@H](O)Br conformer 2, 8.5 kJ/mol
O 0.63 -1.47 -0.31
C 0.34 -0.31 -0.44
O -0.62 0.32 0.24
C -1.29 -0.52 1.21
O -0.47 -0.88 2.24
C 1.04 0.63 -1.40
O 0.24 1.61 -1.93
Br 2.55 1.37 -0.36
H -1.69 -1.37 0.66
H -2.08 0.11 1.60
H 0.13 -1.55 1.91
H 1.50 0.07 -2.20
H -0.29 1.98 -1.21

13
O=C(OCO)[C@@H](O)Br conformer 3, 12.0 kJ/mol
O -1.57 0.27 0.01
C -0.38 0.45 0.08
O 0.55 -0.34 -0.42
C 0.06 -1.57 -1.00
O 1.14 -2.29 -1.45
C 0.18 1.66 0.80
O -0.75 2.64 0.92
Br 0.78 0.96 2.56
H -0.53 -2.08 -0.24
H -0.56 -1.32 -1.86
H 1.62 -2.62 -0.69
H 1.09 2.04 0.35
H -1.62 2.20 0.93

13
O=C(OCO)[C@@H](O)Br conformer 4, 14.1 kJ/mol
O 0.28 1.08 1.12
C 0.40 0.13 0.39
O -0.44 -0.22 -0.57
C -1.63 0.61 -0.66
O -2.44 0.07 -1.63
C 1.60 -0.80 0.50
O 2.64 -0.18 1.11
Br 0.92 -2.35 1.53
H -1.30 1.62 -0.87
H -2.15 0.56 0.29
H -2.05 0.23 -2.49
H 1.90 -1.22 -0.45
H 2.26 0.47 1.73

N#CC/C=C(/O)Cc1cccs1

| conformer | shape | energy above the lowest (kJ/mol) |
| --- | --- | --- |
| 1 | C2-C3-C4-C5 68°; C4-C5-O6-H16 160°; C4-C5-C7-C8 -125°; C5-C7-C8-C9 79° | 0.0 |
| 2 | C2-C3-C4-C5 -57°; C4-C5-O6-H16 -2°; C4-C5-C7-C8 -51°; C5-C7-C8-C9 125° | 0.6 |
| 3 | C2-C3-C4-C5 -88°; C4-C5-O6-H16 -160°; C4-C5-C7-C8 132°; C5-C7-C8-C9 103° | 1.4 |
| 4 | C2-C3-C4-C5 117°; C4-C5-O6-H16 -4°; C4-C5-C7-C8 90°; C5-C7-C8-C9 -124° | 2.4 |
| 5 | C2-C3-C4-C5 112°; C4-C5-O6-H16 -3°; C4-C5-C7-C8 102°; C5-C7-C8-C9 80° | 2.7 |

N#CC/C=C(\O)Cc1cccs1

| conformer | shape | energy above the lowest (kJ/mol) |
| --- | --- | --- |
| 1 | C2-C3-C4-C5 132°; C4-C5-O6-H16 -160°; C4-C5-C7-C8 131°; C5-C7-C8-C9 105° | 0.0 |
| 2 | C2-C3-C4-C5 -118°; C4-C5-O6-H16 -163°; C4-C5-C7-C8 132°; C5-C7-C8-C9 108° | 0.2 |
| 3 | C2-C3-C4-C5 123°; C4-C5-O6-H16 -160°; C4-C5-C7-C8 126°; C5-C7-C8-C9 -63° | 2.9 |
| 4 | C2-C3-C4-C5 -118°; C4-C5-O6-H16 -164°; C4-C5-C7-C8 130°; C5-C7-C8-C9 -76° | 3.7 |